Calculated conformers (isolated molecules, atoms numbered as in the SMILES, hydrogens last, ±0.1 kcal/mol)

**CC#C[C@@H]1C(=O)NC(=O)[C@H]1c1ccncc1**

conformer,shape,relative energy (kcal/mol)
1,C8-C10-C11-C12 -160°,0.00
2,C8-C10-C11-C12 136°,0.19

**Oc1cscc1O**

conformer,shape,relative energy (kcal/mol)
1,H8-O1-C2-C3 -180°; C5-C6-O7-H11 1°,0.00
2,H8-O1-C2-C3 139°; C5-C6-O7-H11 138°,2.66
3,H8-O1-C2-C3 0°; C5-C6-O7-H11 0°,2.82

**CN(c1ccncn1)c1nccnc1B(O)O[C@@H](/C=N\O)CO**

conformer,shape,relative energy (kcal/mol)
1,C1-N2-C3-C4 10°; C1-N2-C9-N10 40°; N13-C14-B15-O16 17°; C14-B15-O16-H32 -2°; C14-B15-O17-C18 177°; hydrogen bond O16-H···N13 2.25 Å; hydrogen bond O23-H···O21 1.96 Å,0.00
2,C1-N2-C3-C4 7°; C1-N2-C9-N10 28°; N13-C14-B15-O16 -139°; C14-B15-O16-H32 -9°; C14-B15-O17-C18 -179°; hydrogen bond O23-H···O17 2.19 Å,0.56
3,C1-N2-C3-C4 -159°; C1-N2-C9-N10 37°; N13-C14-B15-O16 -152°; C14-B15-O16-H32 -8°; C14-B15-O17-C18 176°,3.93

**C[C@@H]1[C@@H]2C[C@H](C(=O)Nc3ccnnc3)C[C@@H](F)[C@H]12**

conformer,shape,relative energy (kcal/mol)
1,C4-C5-C6-O7 -60°; C5-C6-N8-C9 180°; C6-N8-C9-C10 1°,0.00
2,C4-C5-C6-O7 -48°; C5-C6-N8-C9 178°; C6-N8-C9-C10 1°,0.02
3,C4-C5-C6-O7 -49°; C5-C6-N8-C9 177°; C6-N8-C9-C10 -180°,1.40
4,C4-C5-C6-O7 114°; C5-C6-N8-C9 180°; C6-N8-C9-C10 2°,2.66

**N#Cc1ccc(CNC(=O)[C@@H](N)C(=O)O)cc1**

conformer,shape,relative energy (kcal/mol)
1,C5-C6-C7-N8 78°; C6-C7-N8-C9 -91°; C7-N8-C9-O10 -1°; N8-C9-C11-N12 1°; C9-C11-N12-H24 127°; hydrogen bond N8-H···N12 2.12 Å; hydrogen bond N12-H···O14 2.14 Å; hydrogen bond O15-H···O10 1.76 Å,0.00
2,C5-C6-C7-N8 -83°; C6-C7-N8-C9 176°; C7-N8-C9-O10 2°; N8-C9-C11-N12 2°; C9-C11-N12-H24 -116°; hydrogen bond N8-H···N12 2.15 Å; hydrogen bond N12-H···O14 2.14 Å; hydrogen bond O15-H···O10 1.75 Å,1.32
3,C5-C6-C7-N8 90°; C6-C7-N8-C9 167°; C7-N8-C9-O10 -7°; N8-C9-C11-N12 -173°; C9-C11-N12-H24 -4°; hydrogen bond N8-H···O14 2.04 Å; hydrogen bond N12-H···O10 2.07 Å; hydrogen bond O15-H···N12 1.86 Å,1.33
4,C5-C6-C7-N8 -104°; C6-C7-N8-C9 -90°; C7-N8-C9-O10 -2°; N8-C9-C11-N12 18°; C9-C11-N12-H24 86°,4.31
5,C5-C6-C7-N8 -81°; C6-C7-N8-C9 88°; C7-N8-C9-O10 4°; N8-C9-C11-N12 -167°; C9-C11-N12-H24 -32°; hydrogen bond N8-H···O14 2.10 Å,5.60

**NC/C=C/C=C/C=C/c1ccc(F)cc1**

conformer,shape,relative energy (kcal/mol)
1,H16-N1-C2-C3 -67°; N1-C2-C3-C4 125°; C3-C4-C5-C6 -179°; C5-C6-C7-C8 -179°; C7-C8-C9-C10 6°,0.00
2,H16-N1-C2-C3 58°; N1-C2-C3-C4 0°; C3-C4-C5-C6 180°; C5-C6-C7-C8 179°; C7-C8-C9-C10 174°,0.11
3,H16-N1-C2-C3 176°; N1-C2-C3-C4 121°; C3-C4-C5-C6 -179°; C5-C6-C7-C8 -179°; C7-C8-C9-C10 -179°,1.62
4,H16-N1-C2-C3 -60°; N1-C2-C3-C4 0°; C3-C4-C5-C6 28°; C5-C6-C7-C8 -180°; C7-C8-C9-C10 1°,3.25
5,H16-N1-C2-C3 -66°; N1-C2-C3-C4 124°; C3-C4-C5-C6 -179°; C5-C6-C7-C8 27°; C7-C8-C9-C10 11°,3.28